**Electron affinities of radicals (computed, isolated molecules, 298.15 K, ±1.9 kJ/mol)**

radical	anion	electron affinity (kJ/mol)
CC(O)C(O)[CH]C#N	CC(O)C(O)[CH-]C#N	212.8
CC([O])C(O)CC#N	CC([O-])C(O)CC#N	292.2
CC(O)C([O])CC#N	CC(O)C([O-])CC#N	298.8